A relaxed molecule: calculated positions (Å); atoms in the order of the SMILES, hydrogens last

CC(C)(C)N1CCN=N1

atom	x (Å)	y (Å)	z (Å)
C1	-1.208	-0.557	-1.362
C2	-0.519	-0.691	-0.010
C3	-1.434	-0.188	1.106
C4	-0.151	-2.149	0.232
N5	0.729	0.091	-0.071
C6	0.712	1.493	-0.489
C7	2.033	1.944	0.105
N8	2.239	1.002	1.233
N9	1.497	0.013	1.077
H10	-2.091	-1.193	-1.384
H11	-1.529	0.467	-1.551
H12	-0.537	-0.867	-2.164
H13	-2.350	-0.777	1.130
H14	-0.938	-0.280	2.071
H15	-1.714	0.855	0.955
H16	0.364	-2.266	1.183
H17	0.502	-2.509	-0.562
H18	-1.056	-2.755	0.245
H19	0.675	1.577	-1.570
H20	-0.136	2.032	-0.053
H21	2.050	2.966	0.470
H22	2.863	1.798	-0.590

Bonds of each atom but hydrogen, with their lengths:
C1: C2 1.523, H10 1.088, H11 1.090, H12 1.091
C2: C1 1.523, C3 1.528, C4 1.523, N5 1.474
C3: C2 1.528, H13 1.089, H14 1.089, H15 1.090
C4: C2 1.523, H16 1.088, H17 1.089, H18 1.089
N5: C2 1.474, C6 1.463, N9 1.383
C6: N5 1.463, C7 1.517, H19 1.085, H20 1.095
C7: C6 1.517, N8 1.484, H21 1.085, H22 1.092
N8: C7 1.484, N9 1.246
N9: N5 1.383, N8 1.246

Angles: C1–C2–C3 110°, C1–C2–C4 110°, C1–C2–N5 107°, C3–C2–C4 110°, C3–C2–N5 111°, C4–C2–N5 108°, C2–N5–C6 121°, C2–N5–N9 114°, C6–N5–N9 107°, N5–C6–C7 99°, C6–C7–N8 103°, C7–N8–N9 109°, N5–N9–N8 113°